**Bond dissociation enthalpies, computed (isolated molecules, 298.15 K, ±0.5 kcal/mol)**

CN(CC1CCC1)[N+](=O)[O-]:

bond	radicals formed	bond dissociation enthalpy (kcal/mol)
C-N	[CH3] + O=[N+]([O-])[N]CC1CCC1	84.1
C-N	C[N][N+](=O)[O-] + [CH2]C1CCC1	84.8
C-C	[CH2]N(C)[N+](=O)[O-] + [CH]1CCC1	83.7
C-H	[CH2]N(CC1CCC1)[N+](=O)[O-] + [H]	93.3
C-H	CN([CH]C1CCC1)[N+](=O)[O-] + [H]	93.3
C-H	CN(C[C]1CCC1)[N+](=O)[O-] + [H]	98.6
C-H	CN(CC1[CH]CC1)[N+](=O)[O-] + [H]	101.3
C-H	CN(CC1C[CH]C1)[N+](=O)[O-] + [H]	100.4
N-N	C[N]CC1CCC1 + O=[N+][O-]	47.5

CN(CC1CO1)[N+](=O)[O-]:

bond	radicals formed	bond dissociation enthalpy (kcal/mol)
C-N	[CH3] + O=[N+]([O-])[N]CC1CO1	85.7
C-N	C[N][N+](=O)[O-] + [CH2]C1CO1	82.4
C-C	[CH2]N(C)[N+](=O)[O-] + [CH]1CO1	88.3
C-H	[CH2]N(CC1CO1)[N+](=O)[O-] + [H]	93.4
C-H	CN([CH]C1CO1)[N+](=O)[O-] + [H]	92.8
C-H	CN(C[C]1CO1)[N+](=O)[O-] + [H]	103.5
C-H	CN(CC1[CH]O1)[N+](=O)[O-] + [H]	103.3
N-N	C[N]CC1CO1 + O=[N+][O-]	47.4

CN(CC=O)[N+](=O)[O-]:

bond	radicals formed	bond dissociation enthalpy (kcal/mol)
C-N	[CH3] + O=CC[N][N+](=O)[O-]	87.8
C-N	C[N][N+](=O)[O-] + [CH2]C=O	76.8
C-C	[CH2]N(C)[N+](=O)[O-] + [CH]=O	74.8
C-H	[CH2]N(CC=O)[N+](=O)[O-] + [H]	95.0
C-H	CN([CH]C=O)[N+](=O)[O-] + [H]	83.1
C-H	CN(C[C]=O)[N+](=O)[O-] + [H]	89.6
N-N	C[N]CC=O + O=[N+][O-]	47.0

CN(CCF)[N+](=O)[O-]:

bond	radicals formed	bond dissociation enthalpy (kcal/mol)
C-N	[CH3] + O=[N+]([O-])[N]CCF	86.3
C-N	C[N][N+](=O)[O-] + [CH2]CF	85.7
C-C	[CH2]N(C)[N+](=O)[O-] + [CH2]F	84.4
C-F	[CH2]CN(C)[N+](=O)[O-] + [F]	113.4
C-H	[CH2]N(CCF)[N+](=O)[O-] + [H]	93.7
C-H	CN([CH]CF)[N+](=O)[O-] + [H]	93.6
C-H	CN(C[CH]F)[N+](=O)[O-] + [H]	100.2
N-N	C[N]CCF + O=[N+][O-]	47.4